Conformers (computed, isolated molecules, atoms numbered as in the SMILES, hydrogens last, machine-learned potential, ±0.4 kJ/mol):

**CC(C)[C@H]1C[C@@H]1/C=C/[N+](=O)[O-]**

conformer: shape | relative energy (kJ/mol)
1: C1-C2-C4-C5 85°; C5-C6-C7-C8 2°; C7-C8-N9-O10 180° | 0.0
2: C1-C2-C4-C5 -154°; C5-C6-C7-C8 -25°; C7-C8-N9-O10 -1° | 0.3
3: C1-C2-C4-C5 83°; C5-C6-C7-C8 -75°; C7-C8-N9-O10 -1° | 1.1
4: C1-C2-C4-C5 89°; C5-C6-C7-C8 -25°; C7-C8-N9-O10 -1° | 6.8

**CC(C)[C@H]1C[C@@H]1/C=C\[N+](=O)[O-]**

1: C1-C2-C4-C5 87°; C5-C6-C7-C8 153°; C7-C8-N9-O10 6° | 0.0
2: C1-C2-C4-C5 -24°; C5-C6-C7-C8 156°; C7-C8-N9-O10 -175° | 5.3
3: C1-C2-C4-C5 93°; C5-C6-C7-C8 151°; C7-C8-N9-O10 -178° | 6.7

**NC(=O)c1csc(F)n1**

1: H10-N1-C2-O3 0°; N1-C2-C4-C5 -180° | 0.0
2: H10-N1-C2-O3 -9°; N1-C2-C4-C5 28° | 29.8

**FC(F)(F)[C@H]1CCN(Cc2ccccc2)C1**

1: F1-C2-C5-C6 -54°; C7-N8-C9-C10 -177°; N8-C9-C10-C11 -125° | 0.0
2: F1-C2-C5-C6 -55°; C7-N8-C9-C10 -67°; N8-C9-C10-C11 -56° | 0.1
3: F1-C2-C5-C6 -62°; C7-N8-C9-C10 175°; N8-C9-C10-C11 130° | 1.6
4: F1-C2-C5-C6 59°; C7-N8-C9-C10 67°; N8-C9-C10-C11 -126° | 1.9
5: F1-C2-C5-C6 64°; C7-N8-C9-C10 59°; N8-C9-C10-C11 -91° | 5.0

**CP(C)c1ccc([N+](=O)[O-])o1**

1: C1-P2-C4-C5 -129°; C6-C7-N8-O9 180° | 0.0
2: C1-P2-C4-C5 50°; C6-C7-N8-O9 0° | 11.0

**NC[C@H](O)/C=C/C1CC1**

1: H10-N1-C2-C3 73°; N1-C2-C3-O4 54°; C2-C3-O4-H15 -36°; C2-C3-C5-C6 120°; C5-C6-C7-C8 -20°; hydrogen bond O4-H···N1 2.14 Å | 0.0
2: H10-N1-C2-C3 -79°; N1-C2-C3-O4 -54°; C2-C3-O4-H15 38°; C2-C3-C5-C6 118°; C5-C6-C7-C8 -20°; hydrogen bond O4-H···N1 2.16 Å | 1.1
3: H10-N1-C2-C3 162°; N1-C2-C3-O4 -53°; C2-C3-O4-H15 36°; C2-C3-C5-C6 -112°; C5-C6-C7-C8 39°; hydrogen bond O4-H···N1 2.14 Å | 3.2
4: H10-N1-C2-C3 66°; N1-C2-C3-O4 61°; C2-C3-O4-H15 -172°; C2-C3-C5-C6 -121°; C5-C6-C7-C8 35° | 9.9
5: H10-N1-C2-C3 -68°; N1-C2-C3-O4 -57°; C2-C3-O4-H15 -71°; C2-C3-C5-C6 132°; C5-C6-C7-C8 33° | 12.6